**Computed isomers of C22H30N2 (isolated molecules, 298.15 K, ±0.3 kcal/mol)**

isomer: enthalpy above the lowest of these (kcal/mol)
c1cc(CC[C@@H]2CCCC[C@@H]3CCCCC[C@H]32)c2ccnnc2c1: 0.0
c1cc(CC[C@@H]2CCCC[C@H]3CCCCC[C@@H]32)c2ccnnc2c1: 0.5
c1cc(CC[C@@H]2CCCC[C@@H]3CCCCC[C@@H]32)c2ccnnc2c1: 1.4
c1cc(CC[C@@H]2CCCC[C@H]3CCCCC[C@H]32)c2ccnnc2c1: 3.0